## Isomers (calculated, gas phase, 298.15 K)

### C3H6OS (±0.6 kJ/mol)

| isomer | relative enthalpy (kJ/mol) |
| --- | --- |
| O[C@H]1C[C@H]1S | 2 |
| O[C@H]1C[C@@H]1S | 0 |

### C13H21NO3 (±1.1 kJ/mol)

| isomer | relative enthalpy (kJ/mol) |
| --- | --- |
| COC(=O)N1CCCC[C@H]2C[C@@H]3OCCC[C@]231 | 0 |
| COC(=O)N1CCCC[C@H]2C[C@@H]3OCCC[C@@]231 | 144 |
| COC(=O)N1CCCC[C@H]2C[C@H]3OCCC[C@@]231 | 18 |
| COC(=O)N1CCCC[C@H]2C[C@H]3OCCC[C@]231 | 85 |

### C6H11N3O (±0.8 kJ/mol)

| isomer | relative enthalpy (kJ/mol) |
| --- | --- |
| CN(C)/N=C\C=C/C(N)=O | 30 |
| CN(C)/N=C\C=C\C(N)=O | 23 |
| CN(C)/N=C/C=C\C(N)=O | 0 |
| CN(C)/N=C/C=C/C(N)=O | 1 |

### C6H8 (±0.7 kJ/mol)

| isomer | relative enthalpy (kJ/mol) |
| --- | --- |
| C#CC/C=C/C | 0 |
| C#CC/C=C\C | 8 |

### C17H21N (±3 kJ/mol)

| isomer | relative enthalpy (kJ/mol) |
| --- | --- |
| C(#C[C@H]1CCC[C@H]2CCCC[C@@H]21)c1cccnc1 | 179 |
| CC(C)(C)c1cccc(NCc2ccccc2)c1 | 64 |
| CN(C)[C@H]1CCCCc2c1ccc1ccccc21 | 85 |
| CC(C)(C)c1cnc2c3c(ccc2c1)CCCC3 | 0 |
| CC(C)(C)c1c(CN)cccc1-c1ccccc1 | 117 |
| CCc1cc(C(C)C)cc(Cc2ccccc2)n1 | 38 |

### C4H7FN2OS (±1.7 kJ/mol)

| isomer | relative enthalpy (kJ/mol) |
| --- | --- |
| CC(=O)NC(=S)NCF | 0 |
| FCNC(=S)N[C@H]1CO1 | 183 |